Computed isomers (isolated molecules, 298.15 K, machine-learned potential, ±0.013 eV)

**C7H14N2**

{"isomer": "C1CN[C@H]2CNC[C@@H]2C1", "relative_enthalpy_ev": 0.058}
{"isomer": "C1CN[C@H]2CNC[C@H]2C1", "relative_enthalpy_ev": 0.000}

**C4H8O2S**

{"isomer": "C[S@](=O)C[C@H]1CO1", "relative_enthalpy_ev": 2.508}
{"isomer": "OCSC[C@H]1CO1", "relative_enthalpy_ev": 1.927}
{"isomer": "C[C@H](C=O)[S@](C)=O", "relative_enthalpy_ev": 1.544}
{"isomer": "CSCOCC=O", "relative_enthalpy_ev": 1.513}
{"isomer": "COCSCC=O", "relative_enthalpy_ev": 1.505}
{"isomer": "COC[C@H](S)C=O", "relative_enthalpy_ev": 1.454}
{"isomer": "CC(=O)COCS", "relative_enthalpy_ev": 1.137}
{"isomer": "O=CCSCCO", "relative_enthalpy_ev": 1.057}
{"isomer": "CS[C@H](C=O)CO", "relative_enthalpy_ev": 1.007}
{"isomer": "O[C@H]1C[C@H](S)CO1", "relative_enthalpy_ev": 0.745}
{"isomer": "CC(=O)CSCO", "relative_enthalpy_ev": 0.726}
{"isomer": "CCSCC(=O)O", "relative_enthalpy_ev": 0.000}

**C15H26N2OS2**

{"isomer": "CCO[C@H](CN(C)[C@H]1CCCCCN1)Sc1ccsc1", "relative_enthalpy_ev": 0.060}
{"isomer": "CCO[C@H](CN(C)[C@@H]1CCCCCN1)Sc1ccsc1", "relative_enthalpy_ev": 0.000}

**C15H24N2O2S**

{"isomer": "CC(C)(C)C(=O)N1[C@H](O)[C@H](C#N)[C@@H](S)C[C@@H]2CCC[C@H]21", "relative_enthalpy_ev": 0.103}
{"isomer": "CC(C)(C)C(=O)N1[C@H](O)[C@@H](C#N)[C@H](S)C[C@@H]2CCC[C@H]21", "relative_enthalpy_ev": 0.085}
{"isomer": "CC(C)(C)C(=O)N1[C@H](O)[C@@H](C#N)[C@@H](S)C[C@@H]2CCC[C@H]21", "relative_enthalpy_ev": 0.009}
{"isomer": "CC(C)(C)C(=O)N1[C@H](O)[C@@H](C#N)[C@@H](S)C[C@H]2CCC[C@H]21", "relative_enthalpy_ev": 0.000}